**Calculated bond lengths and angles of C[C@@H](Oc1ccc(Br)cc1S(C)(=O)=O)O[C@H]1C[C@@H]2CCC[C@H]2CS1 (isolated molecules, atoms numbered as in the SMILES, hydrogens last)**

| bond | length (Å) |
| --- | --- |
| C1-C2 | 1.503 |
| C2-O3 | 1.440 |
| O3-C4 | 1.359 |
| C4:C5 | 1.394 |
| C5:C6 | 1.389 |
| C6:C7 | 1.388 |
| C7-Br8 | 1.885 |
| C7:C9 | 1.386 |
| C9:C10 | 1.391 |
| C10-S11 | 1.775 |
| S11-C12 | 1.762 |
| S11=O13 | 1.434 |
| S11=O14 | 1.433 |
| C2-O15 | 1.385 |
| O15-C16 | 1.427 |
| C16-C17 | 1.519 |
| C17-C18 | 1.516 |
| C18-C19 | 1.525 |
| C19-C20 | 1.546 |
| C20-C21 | 1.549 |
| C21-C22 | 1.529 |
| C22-C23 | 1.513 |
| C23-S24 | 1.816 |
| C10:C4 | 1.400 |
| S24-C16 | 1.817 |
| C22-C18 | 1.526 |

| angle | value (degrees) |
| --- | --- |
| C1-C2-O3 | 107.5 |
| C1-C2-O15 | 108.2 |
| O3-C2-O15 | 109.9 |
| C2-O3-C4 | 119.4 |
| O3-C4-C5 | 123.2 |
| O3-C4-C10 | 117.8 |
| C5-C4-C10 | 118.8 |
| C4-C5-C6 | 120.3 |
| C5-C6-C7 | 120.0 |
| C6-C7-Br8 | 119.7 |
| C6-C7-C9 | 120.7 |
| Br8-C7-C9 | 119.6 |
| C7-C9-C10 | 119.1 |
| C9-C10-S11 | 117.1 |